**Reaction energies, computed (gas phase, 298.15 K, machine-learned potential, ±0.8 kcal/mol)**

reaction: type; reaction enthalpy (kcal/mol); ΔG (kcal/mol)
C=C + CC(=N)OC(C)Oc1ccccc1 = C=CC(OC(C)=N)Oc1ccccc1 + C: reverse of the exchange of groups with methane; -2.2; -1.5
CC(=N)OC(Oc1ccccc1)C(C)O = C=CC(OC(C)=N)Oc1ccccc1 + O: reverse of the addition of water to the C=C bond; 14.3; 2.6
CCC(OC(C)=N)Oc1ccccc1 = C=CC(OC(C)=N)Oc1ccccc1 + [H][H]: reverse of the hydrogenation of the C=C bond; 33.1; 24.4
C=CC(OC(C)=N)Oc1ccccc1[N+](=O)[O-] + O = C=CC(OC(C)=N)Oc1ccccc1 + O[N+](=O)[O-]: reverse of the nitration of the aromatic ring with nitric acid; 24.9; 23.3
C=CC(OC=N)P(C)C + CC = C=CC(OC(C)=N)P(C)C + C: reverse of the exchange of groups with methane; -8.9; -8.4
C=CC(OC(C)=N)P(C)CCl + Cl = C=CC(OC(C)=N)P(C)C + ClCl: reverse of the chlorination of a saturated carbon; 26.3; 25.0
CCC(OC(C)=N)P(C)C = C=CC(OC(C)=N)P(C)C + [H][H]: reverse of the hydrogenation of the C=C bond; 30.5; 22.0
CC(=N)OC(CCCl)P(C)C = C=CC(OC(C)=N)P(C)C + Cl: reverse of the addition of hydrogen chloride to the C=C bond; 15.0; 4.6
CSC(OC(C)=N)C(C)Br = C=CC(OC(C)=N)SC + Br: reverse of the addition of hydrogen bromide to the C=C bond; 19.3; 8.2
CSC(OC(C)=N)C1CC=CCC1 = C=CC(OC(C)=N)SC + C=CC=C: reverse of the Diels-Alder reaction with 1,3-butadiene; 40.7; 25.7
CCC(OC(C)=N)SC = C=CC(OC(C)=N)SC + [H][H]: reverse of the hydrogenation of the C=C bond; 31.3; 22.6
CSC(OC(C)=N)C(C)O = C=CC(OC(C)=N)SC + O: reverse of the addition of water to the C=C bond; 15.0; 3.1
C=CC(Cl)(OC(C)=N)[N+](=O)[O-] + Cl = C=CC(OC(C)=N)[N+](=O)[O-] + ClCl: reverse of the chlorination of a saturated carbon; 21.1; 20.0
CC(=N)OC(CCO)[N+](=O)[O-] = C=CC(OC(C)=N)[N+](=O)[O-] + O: reverse of the addition of water to the C=C bond; 9.8; -1.0
CCC(OC(C)=N)[N+](=O)[O-] = C=CC(OC(C)=N)[N+](=O)[O-] + [H][H]: reverse of the hydrogenation of the C=C bond; 33.1; 24.6
C=CC(OC(=N)CCl)[N+](=O)[O-] + Cl = C=CC(OC(C)=N)[N+](=O)[O-] + ClCl: reverse of the chlorination of a saturated carbon; 25.1; 24.3
C=CC(OC(C)=N)c1ccc(C(F)(F)F)cc1[N+](=O)[O-] + O = C=CC(OC(C)=N)c1ccc(C(F)(F)F)cc1 + O[N+](=O)[O-]: reverse of the nitration of the aromatic ring with nitric acid; 26.9; 24.9
C=CC(Cl)(OC(C)=N)c1ccc(C(F)(F)F)cc1 + Cl = C=CC(OC(C)=N)c1ccc(C(F)(F)F)cc1 + ClCl: reverse of the chlorination of a saturated carbon; 25.7; 24.5
CC(=N)OC(c1ccc(C(F)(F)F)cc1)C(C)O = C=CC(OC(C)=N)c1ccc(C(F)(F)F)cc1 + O: reverse of the addition of water to the C=C bond; 15.0; 3.7
CC(=N)OC(c1ccc(C(F)(F)F)cc1)C(C)Br = C=CC(OC(C)=N)c1ccc(C(F)(F)F)cc1 + Br: reverse of the addition of hydrogen bromide to the C=C bond; 19.6; 8.2
CC(=N)OC(c1ccc(C)cc1)C(C)O = C=CC(OC(C)=N)c1ccc(C)cc1 + O: reverse of the addition of water to the C=C bond; 14.7; 2.8
CC(=N)OC(c1ccc(C)cc1)C(C)Cl = C=CC(OC(C)=N)c1ccc(C)cc1 + Cl: reverse of the addition of hydrogen chloride to the C=C bond; 18.3; 7.6
C=CC(OC(C)=N)c1ccc(C)c(Cl)c1 + Cl = C=CC(OC(C)=N)c1ccc(C)cc1 + ClCl: reverse of the chlorination of the aromatic ring; 30.5; 29.2
CC(=N)OC(c1ccc(C)cc1)C(C)Br = C=CC(OC(C)=N)c1ccc(C)cc1 + Br: reverse of the addition of hydrogen bromide to the C=C bond; 20.3; 9.4
CC(=N)OC(c1ccc(Cl)cc1)C(C)O = C=CC(OC(C)=N)c1ccc(Cl)cc1 + O: reverse of the addition of water to the C=C bond; 15.0; 3.7
CC(=N)OC(c1ccc(Cl)cc1)C(C)Br = C=CC(OC(C)=N)c1ccc(Cl)cc1 + Br: reverse of the addition of hydrogen bromide to the C=C bond; 19.7; 8.3
CC(=N)OC(c1ccc(Cl)cc1)C1CC=CCC1 = C=CC(OC(C)=N)c1ccc(Cl)cc1 + C=CC=C: reverse of the Diels-Alder reaction with 1,3-butadiene; 41.7; 26.8
C=CC(OC(C)=N)c1ccc(Cl)cc1[N+](=O)[O-] + O = C=CC(OC(C)=N)c1ccc(Cl)cc1 + O[N+](=O)[O-]: reverse of the nitration of the aromatic ring with nitric acid; 27.1; 25.1
C=CC(Cl)(OC(C)=N)c1ccc(N)cc1 + Cl = C=CC(OC(C)=N)c1ccc(N)cc1 + ClCl: reverse of the chlorination of a saturated carbon; 26.0; 24.8
CC(=N)OC(c1ccc(N)cc1)C(C)Br = C=CC(OC(C)=N)c1ccc(N)cc1 + Br: reverse of the addition of hydrogen bromide to the C=C bond; 20.3; 9.5
CC(=N)OC(CCCl)c1ccc(N)cc1 = C=CC(OC(C)=N)c1ccc(N)cc1 + Cl: reverse of the addition of hydrogen chloride to the C=C bond; 15.6; 5.3
C=CC(OC(C)=N)c1ccc(N)cc1Cl + Cl = C=CC(OC(C)=N)c1ccc(N)cc1 + ClCl: reverse of the chlorination of the aromatic ring; 29.0; 28.4